# Enthalpies of homolysis, calculated (gas phase, 298.15 K, some bonds left out, ±0.02 eV)

## COC(=O)N1CCC(C2CC2)C1

{"bond": "C-O", "radicals_formed": "[CH3] (methyl radical) + [O]C(=O)N1CCC(C2CC2)C1", "enthalpy_of_homolysis_ev": 3.726}
{"bond": "C-O", "radicals_formed": "C[O] (methoxy radical) + O=[C]N1CCC(C2CC2)C1", "enthalpy_of_homolysis_ev": 4.290}
{"bond": "C-N", "radicals_formed": "CO[C]=O + C1CC(C2CC2)C[N]1", "enthalpy_of_homolysis_ev": 4.190}
{"bond": "C-C", "radicals_formed": "COC(=O)N1C[CH]CC1 + [CH]1CC1", "enthalpy_of_homolysis_ev": 4.249}
{"bond": "C-H", "radicals_formed": "[CH2]OC(=O)N1CCC(C2CC2)C1 + [H] (hydrogen atom)", "enthalpy_of_homolysis_ev": 4.287}
{"bond": "C-H", "radicals_formed": "COC(=O)N1[CH]CC(C2CC2)C1 + [H] (hydrogen atom)", "enthalpy_of_homolysis_ev": 4.002}
{"bond": "C-H", "radicals_formed": "COC(=O)N1C[CH]C(C2CC2)C1 + [H] (hydrogen atom)", "enthalpy_of_homolysis_ev": 4.306}
{"bond": "C-H", "radicals_formed": "COC(=O)N1CC[C](C2CC2)C1 + [H] (hydrogen atom)", "enthalpy_of_homolysis_ev": 4.155}
{"bond": "C-H", "radicals_formed": "COC(=O)N1CCC([C]2CC2)C1 + [H] (hydrogen atom)", "enthalpy_of_homolysis_ev": 4.618}
{"bond": "C-H", "radicals_formed": "COC(=O)N1CCC(C2[CH]C2)C1 + [H] (hydrogen atom)", "enthalpy_of_homolysis_ev": 4.725}
{"bond": "C-H", "radicals_formed": "COC(=O)N1[CH]C(C2CC2)CC1 + [H] (hydrogen atom)", "enthalpy_of_homolysis_ev": 4.001}

## N#Cc1ccc(C(=O)C(=O)CO)cc1

{"bond": "C-C", "radicals_formed": "[C]#N + O=C(CO)C(=O)c1cc[c]cc1", "enthalpy_of_homolysis_ev": 5.724}
{"bond": "C-C", "radicals_formed": "N#Cc1cc[c]cc1 + O=[C]C(=O)CO", "enthalpy_of_homolysis_ev": 4.184}
{"bond": "C-C", "radicals_formed": "N#Cc1ccc([C]=O)cc1 + O=[C]CO", "enthalpy_of_homolysis_ev": 3.213}
{"bond": "C-C", "radicals_formed": "N#Cc1ccc(C(=O)[C]=O)cc1 + [CH2]O", "enthalpy_of_homolysis_ev": 3.433}
{"bond": "C-O", "radicals_formed": "[CH2]C(=O)C(=O)c1ccc(C#N)cc1 + [OH] (hydroxyl radical)", "enthalpy_of_homolysis_ev": 3.784}
{"bond": "C-H", "radicals_formed": "N#Cc1[c]cc(C(=O)C(=O)CO)cc1 + [H] (hydrogen atom)", "enthalpy_of_homolysis_ev": 4.978}
{"bond": "C-H", "radicals_formed": "N#Cc1c[c]c(C(=O)C(=O)CO)cc1 + [H] (hydrogen atom)", "enthalpy_of_homolysis_ev": 4.894}
{"bond": "C-H", "radicals_formed": "N#Cc1ccc(C(=O)C(=O)[CH]O)cc1 + [H] (hydrogen atom)", "enthalpy_of_homolysis_ev": 3.344}
{"bond": "O-H", "radicals_formed": "N#Cc1ccc(C(=O)C(=O)C[O])cc1 + [H] (hydrogen atom)", "enthalpy_of_homolysis_ev": 4.703}

## O=C(O)c1ccoc1

{"bond": "C-O", "radicals_formed": "O=[C]c1ccoc1 + [OH] (hydroxyl radical)", "enthalpy_of_homolysis_ev": 4.744}
{"bond": "C-C", "radicals_formed": "O=[C]O + [c]1ccoc1", "enthalpy_of_homolysis_ev": 4.947}
{"bond": "O-H", "radicals_formed": "[O]C(=O)c1ccoc1 + [H] (hydrogen atom)", "enthalpy_of_homolysis_ev": 4.792}
{"bond": "C-H", "radicals_formed": "O=C(O)c1[c]coc1 + [H] (hydrogen atom)", "enthalpy_of_homolysis_ev": 5.276}
{"bond": "C-H", "radicals_formed": "O=C(O)c1c[c]oc1 + [H] (hydrogen atom)", "enthalpy_of_homolysis_ev": 5.232}
{"bond": "C-H", "radicals_formed": "O=C(O)c1[c]occ1 + [H] (hydrogen atom)", "enthalpy_of_homolysis_ev": 5.243}

## CC(=O)c1ccc(N)cc1

{"bond": "C-C", "radicals_formed": "[CH3] (methyl radical) + Nc1ccc([C]=O)cc1", "enthalpy_of_homolysis_ev": 3.655}
{"bond": "C-C", "radicals_formed": "C[C]=O (acetyl radical) + Nc1cc[c]cc1", "enthalpy_of_homolysis_ev": 4.353}
{"bond": "C-N", "radicals_formed": "CC(=O)c1cc[c]cc1 + [NH2] (amino radical)", "enthalpy_of_homolysis_ev": 4.588}
{"bond": "C-H", "radicals_formed": "[CH2]C(=O)c1ccc(N)cc1 + [H] (hydrogen atom)", "enthalpy_of_homolysis_ev": 4.199}
{"bond": "C-H", "radicals_formed": "CC(=O)c1[c]cc(N)cc1 + [H] (hydrogen atom)", "enthalpy_of_homolysis_ev": 4.842}
{"bond": "C-H", "radicals_formed": "CC(=O)c1c[c]c(N)cc1 + [H] (hydrogen atom)", "enthalpy_of_homolysis_ev": 4.908}
{"bond": "N-H", "radicals_formed": "CC(=O)c1ccc([NH])cc1 + [H] (hydrogen atom)", "enthalpy_of_homolysis_ev": 3.991}

## COC(=O)CC(=O)C=CCCO

{"bond": "C-O", "radicals_formed": "[CH3] (methyl radical) + [O]C(=O)CC(=O)C=CCCO", "enthalpy_of_homolysis_ev": 3.876}
{"bond": "C-O", "radicals_formed": "C[O] (methoxy radical) + O=[C]CC(=O)C=CCCO", "enthalpy_of_homolysis_ev": 4.399}
{"bond": "C-C", "radicals_formed": "CO[C]=O + [CH2]C(=O)C=CCCO", "enthalpy_of_homolysis_ev": 3.782}
{"bond": "C-C", "radicals_formed": "[CH2]C(=O)OC + O=[C]C=CCCO", "enthalpy_of_homolysis_ev": 3.450}
{"bond": "C-C", "radicals_formed": "COC(=O)C[C]=O + [CH]=CCCO", "enthalpy_of_homolysis_ev": 4.285}
{"bond": "C-C", "radicals_formed": "[CH]=CC(=O)CC(=O)OC + [CH2]CO", "enthalpy_of_homolysis_ev": 4.498}
{"bond": "C-C", "radicals_formed": "[CH2]C=CC(=O)CC(=O)OC + [CH2]O", "enthalpy_of_homolysis_ev": 3.103}
{"bond": "C-O", "radicals_formed": "[CH2]CC=CC(=O)CC(=O)OC + [OH] (hydroxyl radical)", "enthalpy_of_homolysis_ev": 4.175}
{"bond": "C-H", "radicals_formed": "[CH2]OC(=O)CC(=O)C=CCCO + [H] (hydrogen atom)", "enthalpy_of_homolysis_ev": 4.336}
{"bond": "C-H", "radicals_formed": "COC(=O)[CH]C(=O)C=CCCO + [H] (hydrogen atom)", "enthalpy_of_homolysis_ev": 4.132}
{"bond": "C-H", "radicals_formed": "COC(=O)CC(=O)[C]=CCCO + [H] (hydrogen atom)", "enthalpy_of_homolysis_ev": 4.645}
{"bond": "C-H", "radicals_formed": "COC(=O)CC(=O)C=[C]CCO + [H] (hydrogen atom)", "enthalpy_of_homolysis_ev": 4.589}
{"bond": "C-H", "radicals_formed": "COC(=O)CC(=O)C=C[CH]CO + [H] (hydrogen atom)", "enthalpy_of_homolysis_ev": 3.713}
{"bond": "C-H", "radicals_formed": "COC(=O)CC(=O)C=CC[CH]O + [H] (hydrogen atom)", "enthalpy_of_homolysis_ev": 4.142}
{"bond": "O-H", "radicals_formed": "COC(=O)CC(=O)C=CCC[O] + [H] (hydrogen atom)", "enthalpy_of_homolysis_ev": 4.655}

## COCC1CC1=O

{"bond": "C-O", "radicals_formed": "[CH3] (methyl radical) + [O]CC1CC1=O", "enthalpy_of_homolysis_ev": 3.652}
{"bond": "C-O", "radicals_formed": "C[O] (methoxy radical) + [CH2]C1CC1=O", "enthalpy_of_homolysis_ev": 3.571}
{"bond": "C-H", "radicals_formed": "[CH2]OCC1CC1=O + [H] (hydrogen atom)", "enthalpy_of_homolysis_ev": 4.185}
{"bond": "C-H", "radicals_formed": "CO[CH]C1CC1=O + [H] (hydrogen atom)", "enthalpy_of_homolysis_ev": 4.027}
{"bond": "C-H", "radicals_formed": "COC[C]1CC1=O + [H] (hydrogen atom)", "enthalpy_of_homolysis_ev": 4.255}